Computed deprotonation enthalpies (gas phase, 298.15 K, from a machine-learned potential, ±0.5 kcal/mol):

NC(=O)C=CC(=O)O:

ion formed,atom,deprotonation enthalpy (kcal/mol)
NC(=O)C=CC(=O)[O-],O,328.3
[NH-]C(=O)C=CC(=O)O,N,331.9

c1ncc(C2CC2)[nH]1:

ion formed,atom,deprotonation enthalpy (kcal/mol)
c1ncc(C2CC2)[n-]1,N,347.6

C=CC(C)(C)C[N+](=O)[O-]:

ion formed,atom,deprotonation enthalpy (kcal/mol)
C=CC(C)(C)[CH-][N+](=O)[O-],C,353.7

NCC=CS:

ion formed,atom,deprotonation enthalpy (kcal/mol)
NCC=C[S-],S,340.0

CC(=O)CC(C)(N)O:

ion formed,atom,deprotonation enthalpy (kcal/mol)
[CH2-]C(=O)CC(C)(N)O,C,353.8
CC(=O)[CH-]C(C)(N)O,C,354.9
CC(=O)CC(C)(N)[O-],O,365.7
CC(=O)CC(C)([NH-])O,N,378.3